**Conformers, calculated (gas phase, atoms numbered as in the SMILES, hydrogens last, machine-learned potential, ±0.4 kJ/mol)**

CCO[C@H]1CCCCCO1

conformer,shape,energy above the lowest (kJ/mol)
1,C1-C2-O3-C4 -180°; C2-O3-C4-C5 171°,0.0
2,C1-C2-O3-C4 -175°; C2-O3-C4-C5 172°,2.1
3,C1-C2-O3-C4 -177°; C2-O3-C4-C5 171°,3.4
4,C1-C2-O3-C4 -88°; C2-O3-C4-C5 168°,4.7
5,C1-C2-O3-C4 -83°; C2-O3-C4-C5 167°,5.5

CCO[C@H]1CCCCOC[C@@H]1S(N)(=O)=O

conformer,shape,energy above the lowest (kJ/mol)
1,C1-C2-O3-C4 177°; C2-O3-C4-C5 145°; C10-C11-S12-N13 -62°; C11-S12-N13-H33 -80°; hydrogen bond N13-H···O9 2.26 Å,0.0
2,C1-C2-O3-C4 -70°; C2-O3-C4-C5 100°; C10-C11-S12-N13 151°; C11-S12-N13-H33 -156°; hydrogen bond N13-H···O3 2.27 Å,1.6
3,C1-C2-O3-C4 -177°; C2-O3-C4-C5 94°; C10-C11-S12-N13 159°; C11-S12-N13-H33 -150°; hydrogen bond N13-H···O3 2.23 Å,2.4
4,C1-C2-O3-C4 173°; C2-O3-C4-C5 82°; C10-C11-S12-N13 154°; C11-S12-N13-H33 -79°; hydrogen bond N13-H···O3 2.12 Å,3.1
5,C1-C2-O3-C4 176°; C2-O3-C4-C5 145°; C10-C11-S12-N13 49°; C11-S12-N13-H33 120°,9.5

CCO[C@H]1CCCNC[C@@H]1F

conformer,shape,energy above the lowest (kJ/mol)
1,C1-C2-O3-C4 -176°; C2-O3-C4-C5 88°,0.0
2,C1-C2-O3-C4 -174°; C2-O3-C4-C5 166°,2.8
3,C1-C2-O3-C4 83°; C2-O3-C4-C5 91°,3.2
4,C1-C2-O3-C4 -164°; C2-O3-C4-C5 161°,4.6
5,C1-C2-O3-C4 82°; C2-O3-C4-C5 85°,5.7

CCOC1CCCNCCC1

conformer,shape,energy above the lowest (kJ/mol)
1,C1-C2-O3-C4 175°; C2-O3-C4-C5 66°,0.0
2,C1-C2-O3-C4 -85°; C2-O3-C4-C5 144°,1.9
3,C1-C2-O3-C4 180°; C2-O3-C4-C5 156°,2.1
4,C1-C2-O3-C4 -84°; C2-O3-C4-C5 153°,6.1